Geometry (calculated, isolated molecules, Å, at the energy minimum)

C[C@H]1C[C@H](C(N)=O)S[C@H](CF)O1, C7H12FNO2S:

Rotational constants (GHz): 1.149, 0.646, 0.512

24
C[C@H]1C[C@H](C(N)=O)S[C@H](CF)O1 C7H12FNO2S
C -1.4430 0.7607 -0.4829
H 0.2527 3.4209 -1.6755
O -0.7507 1.3725 -2.6732
H 0.6597 0.7390 3.3630
C 0.3083 -0.1023 1.4192
H 0.7895 -0.6304 -1.7116
C -1.1487 -0.7007 -0.8120
H 1.8145 1.2481 2.0964
C 1.2288 0.4191 2.4902
H -2.5120 0.9489 -0.5932
H 1.7329 -2.6256 -0.6155
H 0.2021 -3.0363 -1.4043
H -1.6814 -1.3333 -0.1000
H -1.5230 -0.9229 -1.8095
S -1.0904 1.0887 1.2721
C -0.7546 1.6815 -1.4949
H 0.2639 -2.8315 0.3466
H -0.1165 2.9602 -0.0388
H -0.0978 -1.0691 1.7254
C 0.3502 -0.9890 -0.7828
O 1.0103 -0.1967 0.2239
C 0.6583 -2.4598 -0.5994
F 2.0951 -0.5831 2.8840
N -0.2483 2.8412 -1.0272

O=C(Cc1ccncn1)[C@H]1CCSC[C@H]2CCCNCC[C@H]21, C17H25N3OS:

Rotational constants (GHz): 0.446, 0.210, 0.174

47
O=C(Cc1ccncn1)[C@H]1CCSC[C@H]2CCCNCC[C@H]21 C17H25N3OS
H 1.6748 3.7601 0.8835
C 1.3099 -1.3057 -1.4346
C 0.9039 1.7683 0.6955
H 2.6636 0.4986 -3.0158
H 0.9386 0.5627 -3.2560
H 2.2669 2.7821 -3.4160
H 1.7662 1.3515 1.2269
C -0.6686 -3.0425 2.3357
C 1.5627 0.1748 -1.2319
C -0.9442 0.9335 2.3779
H -1.2475 1.9860 -0.6178
H -0.7540 1.1513 -2.0619
H -0.7487 -2.8316 3.3945
H 2.3255 -1.7274 0.4442
C -1.9735 -0.0271 -0.7687
H 0.3134 2.6668 2.5310
C 0.4385 0.6800 -0.2852
C -0.8842 1.0252 -0.9871
C 1.3384 3.0984 0.0835
S 2.6910 3.0797 -1.1137
H 2.2897 -3.0440 -0.7471
C -1.5346 -3.9943 0.4867
C 1.7865 2.3927 -2.5194
H 0.2077 -0.1622 0.3733
H -2.8347 -0.0458 2.4055
H -2.9372 0.4149 -1.0592
C -0.4560 -3.5528 -0.2577
H -2.3295 -4.5693 0.0288
H 0.7846 2.8220 -2.4824
C -2.2099 0.4421 1.6565
N -1.9805 -0.5352 0.5949
H -0.2843 0.0788 2.5466
C -0.1791 2.0983 1.7387
N -1.6628 -3.7399 1.7939
H -0.3718 -3.7490 -1.3159
H -2.7795 1.3098 1.2926
H 0.4885 3.5910 -0.3964
H -1.7929 -0.8805 -1.4256
H -0.9067 2.7889 1.2989
H 2.4969 0.2673 -0.6724
H -1.2706 1.2737 3.3636
C 0.5157 -2.8154 0.4155
O 0.7782 -1.7560 -2.4270
C 1.7108 -2.2386 -0.2918
N 0.4175 -2.5689 1.7236
H -2.6542 -1.2827 0.6683
C 1.7355 0.8702 -2.5771

O=C(Cc1ccncn1)[C@H]1CCSC[C@H]2CCCNCC[C@@H]21, C17H25N3OS:

Rotational constants (GHz): 0.478, 0.141, 0.119

47
O=C(Cc1ccncn1)[C@H]1CCSC[C@H]2CCCNCC[C@@H]21 C17H25N3OS
H -1.8867 1.1148 1.2720
H -0.2312 -3.2942 -0.3274
H 0.2191 1.0767 0.4420
C 2.1629 3.3039 -1.7956
H 1.5796 -1.0392 -0.5753
C 2.6322 0.5812 0.2933
H 2.3105 0.2591 1.2848
S -2.4247 2.8582 -0.3162
H 3.6240 0.1462 0.1003
C -1.0769 -2.8284 0.1864
C -2.5331 1.2020 0.3984
H -2.9187 -0.7755 -0.3436
C -0.9545 -4.9316 3.3083
H -0.6915 -0.9682 -1.5944
C 1.6414 0.0413 -0.7271
H -0.8047 1.5257 -2.2523
C -0.0543 1.8713 -1.5345
C -0.6769 3.0275 -0.7442
H -0.6667 3.9433 -1.3394
N 2.6605 2.0362 0.2889
H -1.9208 -2.8270 -0.5020
H 0.5270 -4.3659 1.8487
H 2.0280 0.1700 -1.7378
H 3.9626 3.3655 -0.6625
C -1.4382 -3.5802 1.4261
H -4.0619 -4.0579 3.2621
H 1.6982 4.0942 -1.2030
C -2.2828 0.0756 -0.6038
O -0.2377 -1.0724 1.5738
N -2.7126 -3.4910 1.8202
H 3.1814 2.3573 1.0903
C -3.0307 -4.1326 2.9441
H 2.6886 3.8018 -2.6154
C 0.2540 0.6856 -0.5754
C 1.0829 2.4200 -2.4216
H -3.5613 1.1556 0.7557
H -0.0876 3.2102 0.1546
H -2.6007 0.4057 -1.5920
H 0.5814 3.0298 -3.1780
C -0.5053 -4.3024 2.1593
C -0.8170 -0.4079 -0.6608
H 1.5543 1.6066 -2.9783
H 3.7368 1.8548 -1.5216
C 3.2134 2.6190 -0.9324
C -0.6558 -1.3928 0.4839
N -2.2235 -4.8575 3.7162
H -0.2830 -5.5144 3.9253

C#CCCC(O)(O)SC, C6H10O2S:

Rotational constants (GHz): 2.480, 0.852, 0.783

19
C#CCCC(O)(O)SC C6H10O2S
C -1.0472 -0.2944 0.0245
H -1.7118 -1.1556 0.0350
S 0.8650 -2.2196 0.6192
H 0.2712 3.9645 -0.9332
H 0.5482 -0.8807 2.6078
H 1.0823 -1.5497 -1.9804
H 0.9734 1.0214 -0.5901
H -0.9819 0.0971 1.0390
C 0.3327 -0.7913 -0.3905
C -0.9079 2.0268 -0.9301
C -0.2731 3.0527 -0.9285
H -2.6684 0.9623 -0.6085
O 1.3305 0.1779 -0.2809
H 2.1866 -0.6980 1.9297
C 1.3813 -1.3951 2.1347
C -1.6422 0.7613 -0.9164
H 1.7320 -2.1796 2.8015
H -1.6777 0.3602 -1.9284
O 0.2068 -1.2603 -1.7045

C[C@H](N)C(=O)OCF, C4H8FNO2:

Rotational constants (GHz): 4.074, 1.202, 1.074

16
C[C@H](N)C(=O)OCF C4H8FNO2
C 0.3513 0.2192 0.4767
H 1.7231 2.2473 0.8740
C -1.3424 -0.8427 -0.9758
F 0.4132 3.0494 -0.3961
C -0.1651 -1.1095 -0.0434
H -1.0580 -0.1789 -1.7883
H -2.1594 -0.3806 -0.4206
C 1.4452 2.1821 -0.1733
H 2.2545 2.4284 -0.8517
O 0.1854 0.6534 1.5814
N -0.5650 -2.0197 1.0087
H 0.2117 -2.2028 1.6306
H -1.6933 -1.7868 -1.3834
H 0.6427 -1.5656 -0.6170
O 1.0333 0.8862 -0.5003
H -1.2772 -1.5793 1.5786

NCc1cc(Cc2ccccc2)no1, C11H12N2O:

Rotational constants (GHz): 1.428, 0.345, 0.323

26
NCc1cc(Cc2ccccc2)no1 C11H12N2O
H 2.5768 -0.9499 -2.8226
C 0.6846 1.8096 0.4185
H -0.5380 2.7507 -1.8282
H 2.2792 -0.1758 -0.4960
N -1.5493 -3.2538 2.5578
H -1.8883 0.2042 0.4731
H -0.6940 -3.3744 3.0840
C 1.7287 0.2960 -1.3002
C 0.1408 0.7302 1.2966
N 0.8546 0.2752 2.2943
C 0.3035 1.5002 -3.3576
H 0.0109 2.6667 0.4430
H -2.9625 -1.7742 2.1559
C 1.8927 -0.1411 -2.6077
H 1.3073 0.1204 -4.6589
C -1.0837 -0.8315 2.2224
H -0.2539 1.9727 -4.1541
C -1.1088 0.0547 1.1981
C 0.8537 1.3432 -1.0072
C -2.0278 -1.8825 2.7029
C 1.1792 0.4605 -3.6412
C 0.1425 1.9373 -2.0454
H -2.2470 -1.7100 3.7563
H 1.6409 2.1284 0.8324
H -1.3199 -3.4378 1.5897
O 0.0774 -0.7192 2.8943